Computed conformers (gas phase, atoms numbered as in the SMILES, hydrogens last, from a machine-learned potential, ±0.004 eV)

O=CC[C@@H](S)CF

| conformer | shape | relative energy (eV) |
| --- | --- | --- |
| 1 | O1-C2-C3-C4 1°; C2-C3-C4-S5 -64°; C3-C4-S5-H12 63°; C3-C4-C6-F7 54° | 0.000 |
| 2 | O1-C2-C3-C4 -4°; C2-C3-C4-S5 164°; C3-C4-S5-H12 69°; C3-C4-C6-F7 -60° | 0.012 |
| 3 | O1-C2-C3-C4 13°; C2-C3-C4-S5 72°; C3-C4-S5-H12 68°; C3-C4-C6-F7 58° | 0.046 |
| 4 | O1-C2-C3-C4 -5°; C2-C3-C4-S5 167°; C3-C4-S5-H12 -174°; C3-C4-C6-F7 -54° | 0.094 |
| 5 | O1-C2-C3-C4 6°; C2-C3-C4-S5 69°; C3-C4-S5-H12 -67°; C3-C4-C6-F7 173° | 0.108 |

C=C[C@@H](NC(C)=O)O/C=C/NC(C)=O

| conformer | shape | relative energy (eV) |
| --- | --- | --- |
| 1 | C1-C2-C3-N4 -123°; C2-C3-N4-C5 -146°; C3-N4-C5-C6 -170°; C2-C3-O8-C9 172°; C3-O8-C9-C10 145° | 0.000 |
| 2 | C1-C2-C3-N4 -124°; C2-C3-N4-C5 -121°; C3-N4-C5-C6 178°; C2-C3-O8-C9 163°; C3-O8-C9-C10 0° | 0.026 |
| 3 | C1-C2-C3-N4 18°; C2-C3-N4-C5 -124°; C3-N4-C5-C6 -177°; C2-C3-O8-C9 164°; C3-O8-C9-C10 -3° | 0.027 |
| 4 | C1-C2-C3-N4 115°; C2-C3-N4-C5 -147°; C3-N4-C5-C6 -171°; C2-C3-O8-C9 175°; C3-O8-C9-C10 140° | 0.045 |
| 5 | C1-C2-C3-N4 22°; C2-C3-N4-C5 -145°; C3-N4-C5-C6 -172°; C2-C3-O8-C9 171°; C3-O8-C9-C10 148° | 0.088 |